Heats of reaction, calculated (gas phase, 298.15 K, ±2 to 4 kJ/mol)

| reaction | heat of reaction (kJ/mol) | ΔG (kJ/mol) |
| --- | --- | --- |
| CN(C)c1ccc2ccc(N)nc2c1 + O[N+](=O)[O-] (nitric acid) → CN(C)c1cc([N+](=O)[O-])c2ccc(N)nc2c1 + O (water) | -119.9 | -114.2 |
| CN(C)c1ccc2ccc(N)nc2c1 + ClCl (chlorine) → CN(C)c1cc2nc(N)ccc2cc1Cl + Cl (hydrogen chloride) | -114.3 | -109.3 |
| CN(C)c1ccc2ccc(N)nc2c1 + O[N+](=O)[O-] (nitric acid) → CN(C)c1ccc2c([N+](=O)[O-])cc(N)nc2c1 + O (water) | -111.7 | -106.3 |
| CN(C)c1ccc2ccc(N)nc2c1 + ClCl (chlorine) → CN(CCl)c1ccc2ccc(N)nc2c1 + Cl (hydrogen chloride) | -139.0 | -135.2 |
| CN(C)c1ccc2ccc(N)nc2c1 + ClCl (chlorine) → CN(C)c1ccc2cc(Cl)c(N)nc2c1 + Cl (hydrogen chloride) | -124.5 | -121.9 |
| CCc1ccc2cccc(C)c2c1 + ClCl (chlorine) → Cc1cccc2ccc(CCCl)cc12 + Cl (hydrogen chloride) | -120.9 | -118.7 |
| CCc1ccc2cccc(C)c2c1 + O[N+](=O)[O-] (nitric acid) → CCc1cc2c(C)cccc2cc1[N+](=O)[O-] + O (water) | -118.4 | -110.9 |
| CCc1ccc2cccc(C)c2c1 + ClCl (chlorine) → Cc1cccc2ccc(C(C)Cl)cc12 + Cl (hydrogen chloride) | -127.2 | -123.4 |
| CCc1ccc2cccc(C)c2c1 + ClCl (chlorine) → CCc1ccc2cc(Cl)cc(C)c2c1 + Cl (hydrogen chloride) | -124.8 | -122.8 |
| CCc1ccc2cccc(C)c2c1 + O[N+](=O)[O-] (nitric acid) → CCc1ccc2ccc([N+](=O)[O-])c(C)c2c1 + O (water) | -115.6 | -109.9 |
| CCc1ccc2cccc(C)c2c1 + ClCl (chlorine) → CCc1cc2c(C)cccc2cc1Cl + Cl (hydrogen chloride) | -125.0 | -121.7 |
| CCc1ccc2cccc(C)c2c1 + C (methane) → CC (ethane) + Cc1ccc2cccc(C)c2c1 | 10.5 | 6.2 |
| Clc1nc2ccc(-c3ccccc3)cc2[nH]1 + O[N+](=O)[O-] (nitric acid) → O=[N+]([O-])c1ccc(-c2ccc3nc(Cl)[nH]c3c2)cc1 + O (water) | -128.4 | -121.5 |
| Clc1nc2ccc(-c3ccccc3)cc2[nH]1 + O[N+](=O)[O-] (nitric acid) → O=[N+]([O-])c1cc(-c2ccccc2)cc2[nH]c(Cl)nc12 + O (water) | -105.2 | -99.3 |
| Clc1nc2ccc(-c3ccccc3)cc2[nH]1 + ClCl (chlorine) → Clc1nc2ccc(-c3ccccc3Cl)cc2[nH]1 + Cl (hydrogen chloride) | -116.6 | -113.6 |
| Clc1nc2ccc(-c3ccccc3)cc2[nH]1 + ClCl (chlorine) → Clc1nc2c(Cl)cc(-c3ccccc3)cc2[nH]1 + Cl (hydrogen chloride) | -116.9 | -114.6 |
| CCOc1cnccn1 + ClCl (chlorine) → CCOc1cncc(Cl)n1 + Cl (hydrogen chloride) | -125.6 | -123.7 |
| CCOc1cnccn1 + O[N+](=O)[O-] (nitric acid) → CCOc1nccnc1[N+](=O)[O-] + O (water) | -98.5 | -94.6 |
| CCOc1cnccn1 + ClCl (chlorine) → CCOc1cnc(Cl)cn1 + Cl (hydrogen chloride) | -121.7 | -119.5 |
| CCOc1cnccn1 + O[N+](=O)[O-] (nitric acid) → CCOc1cnc([N+](=O)[O-])cn1 + O (water) | -115.1 | -109.5 |
| CCOc1cnccn1 + ClCl (chlorine) → ClCCOc1cnccn1 + Cl (hydrogen chloride) | -111.7 | -109.2 |
| CCOc1cnccn1 + C (methane) → CC (ethane) + COc1cnccn1 | 24.2 | 21.1 |
| CCOc1cnccn1 + ClCl (chlorine) → CC(Cl)Oc1cnccn1 + Cl (hydrogen chloride) | -130.8 | -127.6 |
| [SiH3]CC=Cc1ccncc1 + Br (hydrogen bromide) → [SiH3]CCC(Br)c1ccncc1 | -53.8 | -7.9 |
| [SiH3]CC=Cc1ccncc1 + Cl (hydrogen chloride) → [SiH3]CCC(Cl)c1ccncc1 | -44.4 | 1.3 |
| [SiH3]CC=Cc1ccncc1 + O[N+](=O)[O-] (nitric acid) → O=[N+]([O-])c1cnccc1C=CC[SiH3] + O (water) | -106.7 | -99.7 |
| [SiH3]CC=Cc1ccncc1 + O[N+](=O)[O-] (nitric acid) → O=[N+]([O-])c1cc(C=CC[SiH3])ccn1 + O (water) | -122.3 | -116.0 |
| [SiH3]CC=Cc1ccncc1 + BrBr (bromine) → [SiH3]CC(Br)C(Br)c1ccncc1 | -100.3 | -49.5 |
| [SiH3]CC=Cc1ccncc1 + C=CC=C (1,3-butadiene) → [SiH3]CC1CC=CCC1c1ccncc1 | -151.9 | -88.0 |
| [SiH3]CC=Cc1ccncc1 + O (water) → OC(CC[SiH3])c1ccncc1 | -26.7 | 20.4 |
| [SiH3]CC=Cc1ccncc1 + O (water) → OC(C[SiH3])Cc1ccncc1 | -35.8 | 12.6 |
| O=[N+]([O-])C=CCS + C=CC=C (1,3-butadiene) → O=[N+]([O-])C1CC=CCC1CS | -184.6 | -119.9 |
| O=[N+]([O-])C=CCS + BrBr (bromine) → O=[N+]([O-])C(Br)C(Br)CS | -89.5 | -40.1 |
| O=[N+]([O-])C=CCS + ClCl (chlorine) → O=[N+]([O-])C=CC(S)Cl + Cl (hydrogen chloride) | -105.8 | -103.4 |
| O=[N+]([O-])C=CCS + C (methane) → CC=C[N+](=O)[O-] + CS (methanethiol) | 7.5 | -0.8 |
| O=[N+]([O-])C=CCS + Cl (hydrogen chloride) → O=[N+]([O-])C(Cl)CCS | -50.7 | -3.7 |
| O=[N+]([O-])C=CCS + [H][H] (hydrogen) → O=[N+]([O-])CCCS | -131.1 | -92.5 |
| O=[N+]([O-])C=CCS + O (water) → O=[N+]([O-])CC(O)CS | -56.3 | -6.4 |
| O=[N+]([O-])C=CCS + C (methane) → C=C[N+](=O)[O-] + CCS | 19.8 | 12.3 |